Conformers of C[Si](C)(C)CC(=O)/N=C/OC(F)(F)F (computed, isolated molecules, atoms numbered as in the SMILES, hydrogens last, ±0.1 kcal/mol)

{"conformer": "1", "shape": "C1-Si2-C5-C6 66°; Si2-C5-C6-O7 91°; C5-C6-N8-C9 -143°; N8-C9-O10-C11 1°; C9-O10-C11-F12 178°", "delta_e_kcal_per_mol": 0.00}
{"conformer": "2", "shape": "C1-Si2-C5-C6 55°; Si2-C5-C6-O7 87°; C5-C6-N8-C9 -143°; N8-C9-O10-C11 2°; C9-O10-C11-F12 179°", "delta_e_kcal_per_mol": 0.02}
{"conformer": "3", "shape": "C1-Si2-C5-C6 71°; Si2-C5-C6-O7 94°; C5-C6-N8-C9 -144°; N8-C9-O10-C11 2°; C9-O10-C11-F12 60°", "delta_e_kcal_per_mol": 0.02}
{"conformer": "4", "shape": "C1-Si2-C5-C6 -61°; Si2-C5-C6-O7 86°; C5-C6-N8-C9 -144°; N8-C9-O10-C11 -179°; C9-O10-C11-F12 179°", "delta_e_kcal_per_mol": 0.91}